Conformers (calculated, gas phase, atoms numbered as in the SMILES, hydrogens last, machine-learned potential, ±0.4 kJ/mol):

**O=S(=O)(c1ccccc1)[C@H]1CNC[C@@H]2CCCCOC[C@H]21**

| conformer | shape | relative energy (kJ/mol) |
| --- | --- | --- |
| 1 | O1-S2-C4-C5 -33°; O1-S2-C10-C11 38°; S2 on C10 axial; C15 on C14 equatorial; C20 on C21 equatorial | 0.00 |
| 2 | O1-S2-C4-C5 -163°; O1-S2-C10-C11 -43° | 3.06 |
| 3 | O1-S2-C4-C5 -162°; O1-S2-C10-C11 163°; S2 on C10 axial; C15 on C14 equatorial; C20 on C21 equatorial | 4.27 |
| 4 | O1-S2-C4-C5 -5°; O1-S2-C10-C11 -90°; S2 on C10 axial; C15 on C14 equatorial; C20 on C21 equatorial | 5.74 |
| 5 | O1-S2-C4-C5 -139°; O1-S2-C10-C11 70° | 6.48 |

**O=S(=O)(c1ccccc1)[C@H]1CNC[C@@H]2CCCCOC[C@@H]21**

| conformer | shape | relative energy (kJ/mol) |
| --- | --- | --- |
| 1 | O1-S2-C4-C5 15°; O1-S2-C10-C11 -47°; S2 on C10 axial; C15 on C14 equatorial; C20 on C21 axial; hydrogen bond N12-H···O1 2.28 Å | 0.00 |
| 2 | O1-S2-C4-C5 -147°; O1-S2-C10-C11 64°; S2 on C10 axial; C15 on C14 equatorial; C20 on C21 axial | 0.24 |
| 3 | O1-S2-C4-C5 -36°; O1-S2-C10-C11 164°; S2 on C10 equatorial; C15 on C14 axial; C20 on C21 equatorial | 0.95 |
| 4 | O1-S2-C4-C5 -24°; O1-S2-C10-C11 44°; S2 on C10 equatorial; C15 on C14 axial; C20 on C21 equatorial | 1.02 |
| 5 | O1-S2-C4-C5 16°; O1-S2-C10-C11 -44°; S2 on C10 axial; C15 on C14 equatorial; C20 on C21 axial; hydrogen bond N12-H···O1 2.26 Å | 1.61 |

**O=S(=O)(c1ccccc1)[C@H]1NCCS1**

| conformer | shape | relative energy (kJ/mol) |
| --- | --- | --- |
| 1 | O1-S2-C4-C5 -25°; O1-S2-C10-N11 64° | 0.00 |
| 2 | O1-S2-C4-C5 157°; O1-S2-C10-N11 -67° | 0.89 |
| 3 | O1-S2-C4-C5 -15°; O1-S2-C10-N11 52° | 2.88 |
| 4 | O1-S2-C4-C5 -27°; O1-S2-C10-N11 -172°; hydrogen bond N11-H···O3 2.28 Å | 4.21 |
| 5 | O1-S2-C4-C5 150°; O1-S2-C10-N11 177° | 5.74 |

**O=S(=O)(c1ccccc1)[C@H]1OC[C@H]2OCNC[C@@H]2O1**

| conformer | shape | relative energy (kJ/mol) |
| --- | --- | --- |
| 1 | O1-S2-C4-C5 -162°; O1-S2-C10-O11 179° | 0.00 |
| 2 | O1-S2-C4-C5 -21°; O1-S2-C10-O11 -67° | 5.66 |